## Calculated tautomers (isolated molecules, 298.15 K, ±0.4 kcal/mol)

| tautomer A | tautomer B | ΔH (A to B) (kcal/mol) | ΔG (A to B) (kcal/mol) | B at equilibrium (%) |
| --- | --- | --- | --- | --- |
| OC=CCCCCc1ccccc1 | O=CCCCCCc1ccccc1 | -8.7 | -8.5 | >99 |
| OC=CCCCS | O=CCCCCS | -5.8 | -7.2 | >99 |
| [O-][N+](O)=CCCCBr | O=[N+]([O-])CCCCBr | -11.5 | -11.2 | >99 |